A distorted molecule: computed positions (Å) and forces (kcal/mol/Å, ±0.2); atoms in the order of the SMILES, hydrogens last

C[C@@H](CN)CCC#N

Energy above the relaxed shape: 145.7 kcal/mol

atom	x (Å)	y (Å)	z (Å)	Fx (kcal/mol/Å)	Fy (kcal/mol/Å)	Fz (kcal/mol/Å)
C1	-1.633	1.441	0.189	27.9	94.5	-252.9
C2	-0.467	0.575	-0.111	26.5	-28.3	-44.0
C3	0.726	1.086	0.565	26.5	43.3	98.5
N4	1.986	0.501	0.155	-115.8	3.6	575.5
C5	-0.835	-0.867	0.144	10.0	0.3	133.4
C6	0.203	-1.923	-0.076	-98.8	-86.8	-146.4
C7	0.625	-1.880	-1.604	-126.9	-45.4	383.2
N8	1.055	-1.685	-2.553	134.3	57.5	-322.5
H9	-2.426	1.223	-0.582	5.1	-5.7	31.8
H10	-1.417	2.656	-0.295	-8.1	-76.6	51.3
H11	-1.888	1.367	1.099	-49.9	-0.2	154.0
H12	-0.006	0.504	-1.119	-34.2	18.7	-12.8
H13	0.544	0.911	1.801	18.6	9.7	-68.8
H14	0.801	2.243	0.457	-13.6	-39.6	3.4
H15	2.162	0.487	-0.599	126.8	0.3	-526.8
H16	2.700	0.818	0.835	-11.3	-12.8	-34.5
H17	-1.734	-1.184	-0.226	-50.8	-5.6	-41.5
H18	-1.175	-0.900	1.348	27.5	-2.0	-58.8
H19	-0.169	-3.081	-0.079	2.0	64.6	12.9
H20	0.949	-1.929	0.547	104.6	10.7	64.9

Bond to hydrogen, length, relaxed length, force on H away from its neighbour:
C1–H9 1.127 1.089 -24.2
C1–H10 1.326 1.089 -90.3
C1–H11 0.948 1.091 161.3
C2–H12 1.111 1.096 -3.8
C3–H13 1.262 1.094 -71.4
C3–H14 1.164 1.097 -40.5
N4–H15 0.774 1.012 541.7
N4–H16 1.036 1.010 -34.4
C5–H17 1.023 1.092 61.4
C5–H18 1.252 1.093 -64.0
C6–H19 1.216 1.089 -62.1
C6–H20 0.972 1.086 121.8